## Calculated reaction energies (gas phase, 298.15 K, from a machine-learned potential, ±3 kJ/mol)

reaction: reaction enthalpy (kJ/mol); Gibbs energy of reaction (kJ/mol)
CCC(C)(C)c1ccc(OC)cc1 + ClCl (chlorine) = CCC(C)(CCl)c1ccc(OC)cc1 + Cl (hydrogen chloride): -120; -117
CCC(C)(C)c1ccc(OC)cc1 + ClCl (chlorine) = CCC(C)(C)c1ccc(OC)c(Cl)c1 + Cl (hydrogen chloride): -118; -115
CCC(C)(C)c1ccc(OC)cc1 + ClCl (chlorine) = CCC(C)(C)c1ccc(OCCl)cc1 + Cl (hydrogen chloride): -127; -124
CCC(C)(C)c1ccc(OC)cc1 + C (methane) = CCC(C)C + COc1ccc(C)cc1: 15; -1
CCC(C)(C)c1ccc(OC)cc1 + C (methane) = CC (ethane) + COc1ccc(C(C)(C)C)cc1: 11; 7
CCC(C)(C)c1ccc(OC)cc1 + O[N+](=O)[O-] (nitric acid) = CCC(C)(C)c1ccc(OC)c([N+](=O)[O-])c1 + O (water): -107; -101
CCC(C)(C)c1ccc(OC)cc1 + ClCl (chlorine) = CCC(C)(C)c1ccc(OC)cc1Cl + Cl (hydrogen chloride): -110; -106
CCC(C)(C)c1ccc(OC)cc1 + O[N+](=O)[O-] (nitric acid) = CCC(C)(C)c1ccc(OC)cc1[N+](=O)[O-] + O (water): -102; -94
CCc1cccc(C(=O)CCl)c1 + C#N (hydrogen cyanide) = CCc1cccc(C(O)(C#N)CCl)c1: -45; 3
CCc1cccc(C(=O)CCl)c1 + NO (hydroxylamine) = CCc1cccc(C(CCl)=NO)c1 + O (water): -45; -38
CCc1cccc(C(=O)CCl)c1 + [H][H] (hydrogen) = CCc1cccc(C(O)CCl)c1: -71; -35
CCc1cccc(C(=O)CCl)c1 + C (methane) = CC (ethane) + Cc1cccc(C(=O)CCl)c1: 11; 5
CCc1cccc(C(=O)CCl)c1 + O[N+](=O)[O-] (nitric acid) = CCc1ccc([N+](=O)[O-])c(C(=O)CCl)c1 + O (water): -111; -104
CCc1cccc(C(=O)CCl)c1 + ClCl (chlorine) = CCc1cc(C(=O)CCl)ccc1Cl + Cl (hydrogen chloride): -125; -122
CCc1cccc(C(=O)CCl)c1 + ClCl (chlorine) = CC(Cl)c1cccc(C(=O)CCl)c1 + Cl (hydrogen chloride): -126; -122
CCc1cccc(C(=O)CCl)c1 + O[N+](=O)[O-] (nitric acid) = CCc1cc(C(=O)CCl)ccc1[N+](=O)[O-] + O (water): -113; -105
OB(O)C1=NOCC1 + [H][H] (hydrogen) = OB(O)C1CCON1: -26; 11
OB(O)C1=NOCC1 + ClCl (chlorine) = OB(O)C1=NOCC1Cl + Cl (hydrogen chloride): -117; -115
OB(O)C1=NOCC1 + ClCl (chlorine) = OB(O)C1=NOC(Cl)C1 + Cl (hydrogen chloride): -135; -132